Calculated electron affinities of radicals (gas phase, 298.15 K, from a machine-learned potential, ±0.7 kcal/mol)

radical: anion; electron affinity (kcal/mol)
COc1cc([N]C(C)=O)c(C=O)cc1C(=O)O: COc1cc([N-]C(C)=O)c(C=O)cc1C(=O)O; 78.9
[CH2]C(=O)Nc1cc(OC)c(C(=O)O)cc1C=O: [CH2-]C(=O)Nc1cc(OC)c(C(=O)O)cc1C=O; 60.1
COc1cc(NC(C)=O)c(C=O)cc1C([O])=O: COc1cc(NC(C)=O)c(C=O)cc1C(=O)[O-]; 87.6
COc1cc([N]O)cc(C(O)c2cccc(C)c2)n1: COc1cc([N-]O)cc(C(O)c2cccc(C)c2)n1; 50.7
COc1cc(N[O])cc(C(O)c2cccc(C)c2)n1: COc1cc(N[O-])cc(C(O)c2cccc(C)c2)n1; 40.5
COc1cc(NO)cc(C([O])c2cccc(C)c2)n1: COc1cc(NO)cc(C([O-])c2cccc(C)c2)n1; 60.0